**Electron affinities of radicals (computed, isolated molecules, 298.15 K, ±0.5 kcal/mol)**

radical: anion; electron affinity (kcal/mol)
- [NH]CN=CCF: [NH-]CN=CCF; 27.9
- [O]OCC=Cc1ccc(C(F)(F)F)cc1: [O-]OCC=Cc1ccc(C(F)(F)F)cc1; 39.2